A relaxed molecule: calculated positions (Å); atoms in the order of the SMILES, hydrogens last

**NCCC(=O)C[C@@H](N)O**

atom x y z
N1 -1.902 -1.510 2.298
C2 -0.499 -1.830 2.081
C3 0.355 -0.704 1.508
C4 -0.020 -0.313 0.100
O5 -0.914 -0.879 -0.502
C6 0.778 0.804 -0.529
C7 0.210 1.294 -1.850
N8 0.995 2.391 -2.329
O9 0.191 0.245 -2.807
H10 -2.331 -1.251 1.422
H11 -1.998 -0.727 2.931
H12 -0.454 -2.687 1.410
H13 -0.069 -2.147 3.031
H14 0.290 0.188 2.138
H15 1.415 -0.982 1.497
H16 1.797 0.438 -0.690
H17 0.851 1.633 0.178
H18 -0.810 1.657 -1.690
H19 1.918 2.057 -2.579
H20 0.581 2.759 -3.175
H21 -0.382 -0.439 -2.442

Bonds of each atom but hydrogen, with their lengths:
N1: C2 1.455, H10 1.009, H11 1.011
C2: N1 1.455, C3 1.525, H12 1.089, H13 1.090
C3: C2 1.525, C4 1.509, H14 1.094, H15 1.096
C4: C3 1.509, O5 1.217, C6 1.510
O5: C4 1.217
C6: C4 1.510, C7 1.519, H16 1.095, H17 1.092
C7: C6 1.519, N8 1.431, O9 1.420, H18 1.094
N8: C7 1.431, H19 1.013, H20 1.011
O9: C7 1.420, H21 0.964

Double bond: C4=O5

C7 [C@@H]: H18, N8, O9 clockwise seen from C6